# Calculated bonds broken and formed (gas phase, 298.15 K, bond dissociation enthalpies in kJ/mol, machine-learned potential, ±2 kJ/mol)

C=CC(Br)CNC(C)=O + hydrogen bromide, Br → CC(=O)Br + C=CC(Br)CN: ΔH 60.9 kJ/mol
  broken: C-N in C=CC(Br)CNC(C)=O 410.6, Br-H in hydrogen bromide, Br 364.7
  formed: C-Br in CC(=O)Br 290.0, N-H in C=CC(Br)CN 424.4

CN(C)CC(=O)Nc1cccc(C(=O)O)c1 + hydrogen, [H][H] → Nc1cccc(C(=O)O)c1 + CN(C)CC=O: ΔH 47.2 kJ/mol
  broken: N-C in CN(C)CC(=O)Nc1cccc(C(=O)O)c1 363.8, H-H in hydrogen, [H][H] 435.4
  formed: N-H in Nc1cccc(C(=O)O)c1 385.1, C-H in CN(C)CC=O 366.9

N#Cc1ccc(CCF)cc1 + water, O → N#Cc1ccc(CC(O)F)cc1 + hydrogen, [H][H]: ΔH 39.0 kJ/mol
  broken: C-H in N#Cc1ccc(CCF)cc1 417.5, O-H in water, O 496.4
  formed: C-O in N#Cc1ccc(CC(O)F)cc1 439.5, H-H in hydrogen, [H][H] 435.4

COCN=CCS + hydrogen bromide, Br → bromomethane, CBr + OCN=CCS: ΔH -18.2 kJ/mol
  broken: C-O in COCN=CCS 346.6, Br-H in hydrogen bromide, Br 364.7
  formed: C-Br in bromomethane, CBr 293.5, O-H in OCN=CCS 436.0